Bond dissociation enthalpy by substituent, calculated (isolated molecules, 298.15 K, machine-learned potential, ±2 kJ/mol)

substituent,molecule,product,bond dissociation enthalpy (kJ/mol)
dimethylamino,CN(C)c1ncccc1[N+](=O)[O-],CN(C)c1n[c]ccc1[N+](=O)[O-] + [H],448
tert-butyl,CC(C)(C)c1ncccc1[N+](=O)[O-],CC(C)(C)c1n[c]ccc1[N+](=O)[O-] + [H],448
vinyl,C=Cc1ncccc1[N+](=O)[O-],C=Cc1n[c]ccc1[N+](=O)[O-] + [H],449
cyclopropyl,O=[N+]([O-])c1cccnc1C1CC1,O=[N+]([O-])c1cc[c]nc1C1CC1 + [H],449
acetamido,CC(=O)Nc1ncccc1[N+](=O)[O-],CC(=O)Nc1n[c]ccc1[N+](=O)[O-] + [H],450
methylthio,CSc1ncccc1[N+](=O)[O-],CSc1n[c]ccc1[N+](=O)[O-] + [H],450
ethyl,CCc1ncccc1[N+](=O)[O-],CCc1n[c]ccc1[N+](=O)[O-] + [H],450
phenyl,O=[N+]([O-])c1cccnc1-c1ccccc1,O=[N+]([O-])c1cc[c]nc1-c1ccccc1 + [H],451
aminomethyl,NCc1ncccc1[N+](=O)[O-],NCc1n[c]ccc1[N+](=O)[O-] + [H],451
ethynyl,C#Cc1ncccc1[N+](=O)[O-],C#Cc1n[c]ccc1[N+](=O)[O-] + [H],452
mercapto,O=[N+]([O-])c1cccnc1S,O=[N+]([O-])c1cc[c]nc1S + [H],452
methoxycarbonyl,COC(=O)c1ncccc1[N+](=O)[O-],COC(=O)c1n[c]ccc1[N+](=O)[O-] + [H],455
hydroxymethyl,O=[N+]([O-])c1cccnc1CO,O=[N+]([O-])c1cc[c]nc1CO + [H],455
bromo,O=[N+]([O-])c1cccnc1Br,O=[N+]([O-])c1cc[c]nc1Br + [H],456
carbamoyl,NC(=O)c1ncccc1[N+](=O)[O-],NC(=O)c1n[c]ccc1[N+](=O)[O-] + [H],456
cyano,N#Cc1ncccc1[N+](=O)[O-],N#Cc1n[c]ccc1[N+](=O)[O-] + [H],457
methylsulfonyl,CS(=O)(=O)c1ncccc1[N+](=O)[O-],CS(=O)(=O)c1n[c]ccc1[N+](=O)[O-] + [H],457
fluoro,O=[N+]([O-])c1cccnc1F,O=[N+]([O-])c1cc[c]nc1F + [H],458
carboxy,O=C(O)c1ncccc1[N+](=O)[O-],O=C(O)c1n[c]ccc1[N+](=O)[O-] + [H],459
nitro,O=[N+]([O-])c1cccnc1[N+](=O)[O-],O=[N+]([O-])c1cc[c]nc1[N+](=O)[O-] + [H],461

substituent,molecule,product,bond dissociation enthalpy (kJ/mol)
4-pyridyl,COc1ccc(CCC(Cl)c2ccncc2)cc1,COc1ccc(CC[C](Cl)c2ccncc2)cc1 + [H],356
ethynyl,C#CC(Cl)CCc1ccc(OC)cc1,C#C[C](Cl)CCc1ccc(OC)cc1 + [H],361
acetyl,COc1ccc(CCC(Cl)C(C)=O)cc1,COc1ccc(CC[C](Cl)C(C)=O)cc1 + [H],365
ethyl,CCC(Cl)CCc1ccc(OC)cc1,CC[C](Cl)CCc1ccc(OC)cc1 + [H],404
dimethylamino,COc1ccc(CCC(Cl)N(C)C)cc1,COc1ccc(CC[C](Cl)N(C)C)cc1 + [H],406
H,COc1ccc(CCCCl)cc1,COc1ccc(CC[CH]Cl)cc1 + [H],410